## Tree of single atoms of C, H and S, C6H2S4, computed

Start (Å):
C -0.03 0.01 -0.16
C 0.12 1.28 -0.07
C -0.12 2.58 0.08
C 0.02 3.87 0.03
C -0.19 5.26 -0.01
C 0.01 6.44 -0.04
S -2.82 2.78 -0.13
S -1.42 2.19 0.02
S 1.39 2.35 -0.05
S 2.80 2.86 0.06
H -1.90 5.15 0.04
H 1.85 5.17 0.03

Relaxed: C6H2S4
Energy released: 765 kcal/mol, ±2%